Effects of one substituent (calculated, gas phase, 298.15 K, ±2 kJ/mol)

**Bond dissociation enthalpy**

| substituent | molecule | product | bond dissociation enthalpy (kJ/mol) |
| --- | --- | --- | --- |
| chloro | CC(C)CNC(=O)c1cccc(Cl)c1 | CC(C)CN[C]=O + Clc1c[c]ccc1 | 422 |
| methyl | Cc1cccc(C(=O)NCC(C)C)c1 | Cc1c[c]ccc1 + CC(C)CN[C]=O | 423 |
| ethyl | CCc1cccc(C(=O)NCC(C)C)c1 | CCc1c[c]ccc1 + CC(C)CN[C]=O | 423 |
| isopropyl | CC(C)CNC(=O)c1cccc(C(C)C)c1 | CC(C)CN[C]=O + CC(C)c1c[c]ccc1 | 424 |
| tert-butyl | CC(C)CNC(=O)c1cccc(C(C)(C)C)c1 | CC(C)CN[C]=O + CC(C)(C)c1c[c]ccc1 | 424 |
| trifluoromethyl | CC(C)CNC(=O)c1cccc(C(F)(F)F)c1 | CC(C)CN[C]=O + FC(F)(F)c1c[c]ccc1 | 424 |
| aminomethyl | CC(C)CNC(=O)c1cccc(CN)c1 | CC(C)CN[C]=O + NCc1c[c]ccc1 | 424 |
| methoxy | COc1cccc(C(=O)NCC(C)C)c1 | COc1c[c]ccc1 + CC(C)CN[C]=O | 425 |
| nitro | CC(C)CNC(=O)c1cccc([N+](=O)[O-])c1 | CC(C)CN[C]=O + O=[N+]([O-])c1c[c]ccc1 | 425 |
| hydroxy | CC(C)CNC(=O)c1cccc(O)c1 | CC(C)CN[C]=O + Oc1c[c]ccc1 | 425 |
| methylsulfonyl | CC(C)CNC(=O)c1cccc(S(C)(=O)=O)c1 | CC(C)CN[C]=O + CS(=O)(=O)c1c[c]ccc1 | 425 |
| carbamoyl | CC(C)CNC(=O)c1cccc(C(N)=O)c1 | CC(C)CN[C]=O + NC(=O)c1c[c]ccc1 | 426 |

| substituent | molecule | product | bond dissociation enthalpy (kJ/mol) |
| --- | --- | --- | --- |
| dimethylamino | CN(C)c1cccc(S(C)(=O)=O)c1 | CN(C)c1c[c]cc(S(C)(=O)=O)c1 + [H] | 471 |
| amino | CS(=O)(=O)c1cccc(N)c1 | CS(=O)(=O)c1c[c]cc(N)c1 + [H] | 473 |
| benzyl | CS(=O)(=O)c1cccc(Cc2ccccc2)c1 | CS(=O)(=O)c1c[c]cc(Cc2ccccc2)c1 + [H] | 473 |
| acetamido | CC(=O)Nc1cccc(S(C)(=O)=O)c1 | CC(=O)Nc1c[c]cc(S(C)(=O)=O)c1 + [H] | 473 |
| hydroxymethyl | CS(=O)(=O)c1cccc(CO)c1 | CS(=O)(=O)c1c[c]cc(CO)c1 + [H] | 473 |
| methylthio | CSc1cccc(S(C)(=O)=O)c1 | CSc1c[c]cc(S(C)(=O)=O)c1 + [H] | 473 |
| hydroxy | CS(=O)(=O)c1cccc(O)c1 | CS(=O)(=O)c1c[c]cc(O)c1 + [H] | 474 |
| mercapto | CS(=O)(=O)c1cccc(S)c1 | CS(=O)(=O)c1c[c]cc(S)c1 + [H] | 474 |
| ethynyl | C#Cc1cccc(S(C)(=O)=O)c1 | C#Cc1c[c]cc(S(C)(=O)=O)c1 + [H] | 475 |
| methoxycarbonyl | COC(=O)c1cccc(S(C)(=O)=O)c1 | COC(=O)c1c[c]cc(S(C)(=O)=O)c1 + [H] | 475 |
| carboxy | CS(=O)(=O)c1cccc(C(=O)O)c1 | CS(=O)(=O)c1c[c]cc(C(=O)O)c1 + [H] | 475 |
| methylsulfonyl | CS(=O)(=O)c1cccc(S(C)(=O)=O)c1 | CS(=O)(=O)c1c[c]cc(S(C)(=O)=O)c1 + [H] | 476 |

**Deprotonation enthalpy**

| substituent | molecule | product | deprotonation enthalpy (kJ/mol) |
| --- | --- | --- | --- |
| nitro | NC(=O)c1cccc(OC[N+](=O)[O-])c1 | NC(=O)c1cccc(O[CH-][N+](=O)[O-])c1 | 1431 |
| formyl | NC(=O)c1cccc(OCC=O)c1 | NC(=O)c1cccc(O[CH-]C=O)c1 | 1436 |
| acetyl | CC(=O)COc1cccc(C(N)=O)c1 | CC(=O)[CH-]Oc1cccc(C(N)=O)c1 | 1473 |
| methylsulfonyl | CS(=O)(=O)COc1cccc(C(N)=O)c1 | CS(=O)(=O)[CH-]Oc1cccc(C(N)=O)c1 | 1477 |
| methoxycarbonyl | COC(=O)COc1cccc(C(N)=O)c1 | COC(=O)[CH-]Oc1cccc(C(N)=O)c1 | 1486 |
| carboxy | NC(=O)c1cccc(OCC(=O)O)c1 | NC(=O)c1cccc(O[CH-]C(=O)O)c1 | 1490 |
| cyano | N#CCOc1cccc(C(N)=O)c1 | N#C[CH-]Oc1cccc(C(N)=O)c1 | 1491 |
| carbamoyl | NC(=O)COc1cccc(C(N)=O)c1 | NC(=O)[CH-]Oc1cccc(C(N)=O)c1 | 1520 |